## Computed geometry (gas phase, Å, at the energy minimum)

45
C17H24F2N2
H -2.178 4.192 -3.406
H -2.473 2.530 -0.054
F -1.096 4.260 -1.737
C -2.578 1.881 -0.916
C -2.791 0.517 -0.741
H -2.946 -0.390 -4.015
F -3.244 4.616 -1.781
C -2.844 0.249 -3.150
C 1.531 -1.502 1.920
H 4.083 -0.289 -0.574
C -2.626 1.613 -3.313
C -2.922 -0.290 -1.871
H 1.937 -1.278 2.908
C 4.119 -0.080 0.507
H 2.800 -3.149 1.453
N 3.095 0.884 0.889
C -2.492 2.425 -2.193
C 2.668 -2.122 1.104
H -3.552 0.452 1.261
C -0.423 -0.641 0.647
C -2.249 3.890 -2.362
H 3.374 1.799 0.565
H 0.617 -3.487 2.154
H 2.401 -2.192 0.045
H -1.492 -2.549 0.809
H 1.262 1.494 0.100
C -0.471 -2.168 0.769
N -1.547 -0.035 1.365
H -1.319 0.929 1.575
H 0.669 0.448 2.150
H -0.277 -2.160 2.903
H 5.093 0.364 0.719
H 4.184 -1.215 2.320
H 0.019 -2.622 -0.094
H -2.558 2.042 -4.304
H -3.080 -1.354 -1.745
C 4.005 -1.396 1.258
C -2.820 -0.077 0.651
H 1.872 0.004 -0.598
C 0.326 -2.443 2.039
H 4.808 -2.046 0.902
C 0.906 -0.218 1.317
H -3.150 -1.115 0.586
H -0.424 -0.338 -0.408
C 1.780 0.564 0.345

Structure: FC(F)c1cccc(CN[C@@H]2CC[C@H]3CCCNC[C@H]32)c1

26
C12H9F2N3
C -0.352 3.568 -1.755
C 1.452 4.465 -0.253
N 0.284 -0.056 0.150
C -0.002 1.160 -0.542
H -1.820 -5.189 0.889
C -1.251 -3.173 0.426
C 0.822 -2.401 1.415
C -0.964 1.265 -1.546
F 0.694 5.425 0.341
N -0.570 -0.948 -0.050
C -1.084 -4.411 1.035
C -1.135 2.495 -2.161
N 0.766 2.174 -0.149
F 2.082 5.065 -1.298
C 0.981 -3.638 2.018
H 1.846 -3.825 2.637
H -2.109 -2.961 -0.196
H -1.544 0.399 -1.821
H -0.445 4.545 -2.205
C -0.301 -2.174 0.616
H -1.866 2.615 -2.947
C 0.032 -4.644 1.830
C 0.578 3.348 -0.746
H 0.165 -5.605 2.306
H 1.545 -1.611 1.549
H 2.195 4.111 0.457

Structure: FC(F)c1cccc(/N=N/c2ccccc2)n1

27
C11H13F2N
F 2.846 -3.850 1.231
C -0.559 -0.614 0.585
H 0.532 1.110 -1.236
C -0.001 1.574 -0.394
C 0.786 -0.945 0.767
C -1.531 -1.596 0.831
F 3.383 -1.832 0.578
H -1.929 -3.606 1.422
C -1.404 2.753 -2.208
C 0.177 -3.192 1.433
H 2.915 -2.289 2.445
H 0.759 3.170 -2.492
C 2.589 -2.531 1.433
H -2.334 3.289 -2.323
C -0.708 2.805 -0.875
H -1.186 3.390 -0.101
C -0.143 3.557 -2.041
H -1.853 0.681 -0.253
C 1.141 -2.224 1.188
C -1.164 -2.863 1.244
H 0.749 1.843 0.353
H -0.226 4.632 -2.038
N -0.955 0.659 0.203
H 0.466 -4.183 1.748
H -2.576 -1.349 0.694
H -1.334 1.831 -2.767
H 1.561 -0.220 0.571

Structure: FC(F)c1cccc(NCC2CC2)c1

18
C7H4F5NO
C -1.873 -0.458 -1.656
N -0.425 0.321 0.083
H 2.687 -0.495 1.029
C -0.100 1.952 2.225
C 0.708 0.286 0.742
C 1.789 -0.535 0.433
F -1.719 -0.648 -2.991
F -2.661 -1.469 -1.206
O 0.894 1.110 1.827
H 0.306 -2.008 -2.232
F -0.403 2.851 1.301
H -2.386 0.484 -1.484
C 1.649 -1.378 -0.653
H 2.457 -2.037 -0.937
C -0.540 -0.506 -0.964
F -1.205 1.310 2.570
C 0.458 -1.369 -1.376
F 0.362 2.588 3.289

Structure: FC(F)c1cccc(OC(F)(F)F)n1

24
C10H11F2N
F -3.106 0.449 -0.982
C 0.743 -1.741 1.172
C 0.871 -0.636 0.328
H -3.559 0.241 0.940
H 2.992 -0.490 0.486
H -0.095 2.255 -0.264
C -2.726 0.577 0.324
F -2.561 1.910 0.544
C -0.097 1.353 -0.877
C -1.476 -0.196 0.603
C -0.477 -2.076 1.732
H 3.178 1.190 -1.202
H 2.405 -1.064 -1.078
H -0.952 1.423 -1.548
C 2.222 -0.336 -0.271
C -1.590 -1.294 1.445
H 1.117 0.516 -2.446
H 1.367 2.247 -2.170
C -0.242 0.153 0.029
H -2.553 -1.539 1.874
N 2.289 1.034 -0.747
C 1.194 1.295 -1.671
H -0.564 -2.931 2.387
H 1.619 -2.339 1.390

Structure: FC(F)c1cccc2c1CCNC2

20
C10H7F2N
F 2.016 -1.392 -2.000
C -0.101 -0.398 -0.118
N -1.842 -2.059 -0.341
H 1.042 3.189 0.869
C -2.382 0.132 0.490
H -3.127 0.821 0.862
C -2.727 -1.143 0.131
C 2.313 -0.946 -0.749
F 2.408 -2.051 0.041
C -0.604 1.846 0.726
H 2.689 1.547 0.014
H 0.098 -2.438 -0.834
C 0.712 2.196 0.598
C 1.650 1.259 0.110
C -1.036 0.542 0.372
C -0.586 -1.691 -0.456
H -1.331 2.555 1.098
H 3.295 -0.477 -0.786
H -3.750 -1.484 0.214
C 1.264 -0.008 -0.242

Structure: FC(F)c1cccc2ccncc12